## Tautomeric equilibria, calculated (isolated molecules, 298.15 K, ±0.016 eV)

tautomer A: tautomer B, ΔH (A to B) (eV), ΔG (A to B) (eV)
- COC(O)=C1C2C=CC12: COC(=O)C1C2C=CC21, -1.663, -1.641
- NC(O)=C1C2C=CC12: NC(=O)C1C2C=CC21, -1.509, -1.523
- N=C(O)C1C2C=CC21: NC(=O)C1C2C=CC21, -0.551, -0.602